Calculated positions (Å), a relaxed molecule. Atoms in the order of the SMILES, hydrogens last

CS(=O)(=O)C#CCCC#N

atom x y z
C1 -1.537 0.833 -2.157
S2 -1.034 2.056 -0.997
O3 -2.148 2.399 -0.175
O4 -0.297 3.069 -1.680
C5 0.069 1.159 -0.031
C6 0.823 0.469 0.610
C7 1.672 -0.429 1.383
C8 0.895 -1.676 1.832
C9 0.351 -2.405 0.688
N10 -0.073 -2.950 -0.239
H11 -2.276 1.316 -2.794
H12 -0.673 0.523 -2.736
H13 -1.976 -0.003 -1.620
H14 2.049 0.090 2.262
H15 2.530 -0.723 0.779
H16 0.070 -1.389 2.481
H17 1.552 -2.339 2.394

Bonds of each atom but hydrogen, with their lengths:
C1: S2 1.759, H11 1.089, H12 1.085, H13 1.086
S2: C1 1.759, O3 1.426, O4 1.427, C5 1.719
O3: S2 1.426
O4: S2 1.427
C5: S2 1.719, C6 1.206
C6: C5 1.206, C7 1.458
C7: C6 1.458, C8 1.536, H14 1.088, H15 1.090
C8: C7 1.536, C9 1.462, H16 1.088, H17 1.090
C9: C8 1.462, N10 1.156
N10: C9 1.156

Double bonds: S2=O3, S2=O4
Triple bonds: C5#C6, C9#N10